# Geometry, computed (isolated molecules, Å, at the energy minimum)

## O=C(COC(F)(F)F)O/N=C/[SiH3], C4H6F3NO3Si

18
O=C(COC(F)(F)F)O/N=C/[SiH3] C4H6F3NO3Si
Si -2.1050 2.6293 1.6737
H -3.1437 0.4000 0.7080
H 1.1961 -0.6723 0.9805
C -2.2074 0.9229 0.9029
C -0.2226 -1.5760 -0.3505
F 3.2603 -0.1871 -1.7520
O -1.3643 -0.9242 0.0288
H 1.0929 0.1219 -0.5804
F 1.7175 -1.3649 -2.6550
H -2.7601 2.5808 2.9917
F 3.5525 -2.3048 -2.0160
C 2.6605 -1.3861 -1.7116
C 1.0838 -0.8458 -0.0850
O 2.1721 -1.6595 -0.4923
H -2.8246 3.5759 0.8051
O -0.3145 -2.6561 -0.8404
N -1.1068 0.3543 0.5955
H -0.6867 2.9917 1.7970

Rotational constants (GHz): 1.671, 0.323, 0.288

## O=C1C[C@@H](F)CCN1S, C5H8FNOS

17
O=C1C[C@@H](F)CCN1S C5H8FNOS
S 1.2188 0.1621 -2.7310
O 2.5156 -0.6611 -0.3055
H 1.4334 -0.2056 1.9563
N 0.5155 -0.0546 -1.1729
H -1.0932 -0.1146 2.3407
C -1.5083 -0.0112 0.2185
H -1.3984 0.2237 -1.9137
H 0.5419 -1.6102 1.3964
H -0.7615 1.5962 -1.0066
C -0.8252 0.5069 -1.0315
C 1.3310 -0.4058 -0.1417
H -1.7294 -1.0748 0.1188
F -0.3407 1.5532 1.5318
H -2.4474 0.5212 0.3597
C 0.6991 -0.5429 1.2285
H 2.4567 -0.0704 -2.2612
C -0.6080 0.1879 1.4134

Rotational constants (GHz): 2.362, 1.074, 0.853

## C1CC[C@@H]2[C@@H](C1)CCC[C@@H]1CCCC[C@@H]12, C15H26

41
C1CC[C@@H]2[C@@H](C1)CCC[C@@H]1CCCC[C@@H]12 C15H26
H -0.7274 -1.1604 -1.5667
C -0.6658 -0.4720 -0.7130
H 3.6314 -0.1154 0.3931
H 0.1426 0.1496 1.7007
H -2.5227 0.1741 -2.6683
H 4.1511 -1.2884 1.5787
C 2.7763 -2.0847 0.0948
C 1.0541 0.2038 1.1037
H 1.2631 2.1719 1.8900
H 0.7525 -2.4690 0.7398
H -0.4101 1.1030 -2.1251
H -1.2992 1.8685 0.6770
C -1.0655 0.9042 -1.2691
C -3.5044 0.3551 -0.7786
H 3.0296 -3.0548 0.5253
H 2.5555 0.2411 2.6552
H -4.5036 0.3226 -1.2158
C 0.7947 -0.5450 -0.2252
H -1.3977 -1.9708 0.6639
C -2.4986 0.8526 -1.8097
H -2.7835 1.8402 -2.1795
H -1.3963 2.9342 -0.7033
C 0.6189 2.4577 -0.1444
C 1.4012 1.6855 0.9203
C -0.8546 2.0745 -0.3006
C 1.2604 -1.9974 -0.1043
H 3.2762 -2.0328 -0.8742
H -1.7047 -0.3291 1.1894
C 2.1729 -0.4698 1.9198
H -3.8013 -1.3831 0.4763
H 2.4677 1.7724 0.6920
H 1.7779 -1.3182 2.4836
C -1.6870 -0.9791 0.3116
H 0.6949 3.5206 0.0919
C -3.0951 -1.0222 -0.2731
H -3.1218 -1.7322 -1.1056
H 0.9667 -2.5584 -0.9937
H 1.4125 -0.0811 -1.0063
H -3.5506 1.0515 0.0637
C 3.2880 -0.9544 1.0027
H 1.1017 2.3352 -1.1172

Rotational constants (GHz): 1.034, 0.442, 0.361

## C1CC[C@@H]2[C@H](C1)CCC[C@@H]1CCCC[C@H]12, C15H26

41
C1CC[C@@H]2[C@H](C1)CCC[C@@H]1CCCC[C@H]12 C15H26
H -3.3356 1.2268 2.1701
H 1.3078 1.5076 0.4334
C 0.5664 -0.7980 -1.2539
C -1.1298 0.8193 -2.3812
C -0.8122 -0.5916 -1.8872
C 0.1284 1.1377 2.1814
C 0.9691 -2.2569 -1.5095
H -1.5617 -0.9231 -1.1652
H 1.5602 -3.0112 1.0707
H 0.8669 0.5800 2.7546
H -0.1777 -1.1073 0.7179
C 2.3013 -2.3709 0.5828
C 1.9584 -0.9109 0.8346
C 0.3651 0.9961 0.6658
H -1.4363 -0.3377 2.3872
H 2.5167 -3.7029 -1.1113
H -0.7587 0.9305 -3.4026
H 0.2684 2.1902 2.4469
H 2.7306 -0.2844 0.3733
C 0.5984 -0.4811 0.2578
H -2.2359 2.5962 2.1889
H -2.3812 0.4313 0.0568
H 1.9973 -0.7108 1.9038
H -1.3799 0.8346 3.6871
H -2.2143 0.9334 -2.4420
H 3.2693 -2.6078 1.0275
H -2.8583 2.1055 -0.1370
C -2.3330 1.5496 1.8847
H -1.0063 2.8871 -1.8794
C -2.1500 1.4489 0.3754
H 3.1044 -2.0694 -1.3813
H 0.9727 -2.4282 -2.5881
C 2.3069 -2.6512 -0.9092
C -0.7269 1.8314 -0.0348
H 0.5224 2.0524 -1.7568
C -0.5459 1.9534 -1.5461
H -0.9085 -1.2724 -2.7363
H 0.1866 -2.9037 -1.0955
H -0.5691 2.8408 0.3669
H 1.3014 -0.1554 -1.7563
C -1.2776 0.7220 2.6062

Rotational constants (GHz): 0.887, 0.500, 0.373